Computed forces (kJ/mol/Å, ±0.9) and positions (Å), distorted molecules. Atoms in the order of the SMILES, hydrogens last

C#CCN(C=O)CCN:

Energy above the relaxed shape: 133.0 kJ/mol

C1: force (146.1, 150.5, 63.9); at (-1.061, -1.238, -2.282)
C2: force (-216.1, -215.9, -111.9); at (-0.220, -0.429, -1.907)
C3: force (108.0, -141.9, -228.7); at (0.749, 0.529, -1.426)
N4: force (-133.2, 328.2, 824.4); at (0.502, 0.947, -0.170)
C5: force (132.3, -268.0, -764.3); at (-0.309, 2.152, 0.182)
O6: force (25.9, -8.4, 258.2); at (-0.787, 2.713, -0.821)
C7: force (47.5, 209.1, -90.7); at (0.997, 0.175, 1.063)
C8: force (-143.0, -177.4, 231.9); at (0.276, -1.095, 1.183)
N9: force (22.8, -155.1, 87.9); at (-1.189, -0.848, 1.392)
H10: force (-18.5, -24.0, -9.0); at (-1.822, -1.880, -2.631)
H11: force (-26.7, 51.7, -17.4); at (1.738, 0.021, -1.450)
H12: force (32.2, 71.3, -43.2); at (0.712, 1.351, -2.108)
H13: force (-5.5, 29.6, 209.4); at (-0.380, 2.455, 1.167)
H14: force (-85.6, 31.5, 27.3); at (2.097, -0.015, 0.929)
H15: force (48.9, -87.5, -166.0); at (0.785, 0.815, 2.005)
H16: force (-0.9, 2.8, -18.1); at (0.502, -1.789, 0.375)
H17: force (-30.7, 57.5, -145.5); at (0.614, -1.594, 2.168)
H18: force (86.4, 184.1, -103.6); at (-1.660, -1.738, 1.756)
H19: force (10.2, -38.3, -4.7); at (-1.653, -0.505, 0.559)

COc1ccc([C@H]2COC(=O)[C@H]2C(N)=O)cc1:

Energy above the relaxed shape: 209.7 kJ/mol

C1: force (-40.9, 3.2, -110.1); at (4.590, 0.509, -1.031)
O2: force (60.9, 84.4, 80.5); at (3.841, 0.381, 0.166)
C3: force (-423.2, -235.3, -329.1); at (2.557, 0.093, 0.134)
C4: force (750.3, 201.4, -105.7); at (1.712, 0.013, 1.286)
C5: force (-533.5, -256.1, -413.5); at (0.482, -0.365, 1.293)
C6: force (555.0, 254.6, 55.8); at (-0.225, -0.804, 0.052)
C7: force (-158.6, -132.9, -48.4); at (-1.606, -1.180, 0.052)
C8: force (107.6, -303.1, -3.6); at (-2.115, -1.809, 1.346)
O9: force (-40.1, 183.0, 37.5); at (-2.536, -0.805, 2.203)
C10: force (-39.3, 122.9, 99.7); at (-2.721, 0.326, 1.473)
O11: force (10.7, -106.3, -9.9); at (-2.974, 1.405, 1.967)
C12: force (-88.7, 59.5, -292.4); at (-2.563, -0.012, 0.040)
C13: force (-138.2, 234.0, 448.0); at (-2.141, 1.077, -1.029)
N14: force (64.7, -36.4, -197.1); at (-2.171, 2.374, -0.493)
O15: force (65.4, -89.1, -239.8); at (-1.906, 0.818, -2.150)
C16: force (-540.8, -238.0, 277.1); at (0.598, -0.646, -1.202)
C17: force (395.6, 264.9, 333.7); at (1.886, -0.379, -1.167)
H18: force (31.8, 56.0, 26.2); at (4.661, -0.492, -1.507)
H19: force (23.6, -68.0, 131.2); at (4.152, 1.205, -1.826)
H20: force (-17.0, -32.8, -26.8); at (5.552, 0.912, -0.702)
H21: force (-41.6, 12.8, 79.1); at (2.308, 0.252, 2.148)
H22: force (-112.8, -9.1, 184.1); at (-0.008, -0.452, 2.193)
H23: force (-16.6, 22.2, 38.0); at (-1.779, -1.849, -0.808)
H24: force (42.9, 28.7, 16.2); at (-2.967, -2.485, 1.124)
H25: force (-85.7, 47.7, -67.4); at (-1.316, -2.390, 1.895)
H26: force (97.5, 32.6, 73.2); at (-3.568, -0.364, -0.373)
H27: force (-47.6, -116.2, 102.6); at (-1.919, 3.154, -1.141)
H28: force (12.0, -9.1, -4.4); at (-2.525, 2.546, 0.435)
H29: force (66.4, 47.1, -30.1); at (0.017, -1.018, -2.049)
H30: force (40.6, -22.4, -104.5); at (2.474, -0.261, -2.030)

C=CCC/N=C\C(C)=O:

Energy above the relaxed shape: 311.5 kJ/mol

C1: force (-913.5, 199.2, -676.5); at (-0.745, 1.783, -0.886)
C2: force (954.1, -241.8, 536.2); at (0.295, 1.681, -0.274)
C3: force (-414.2, 665.6, -386.0); at (0.493, 1.582, 1.298)
C4: force (379.4, -441.3, 152.7); at (0.703, 0.325, 1.808)
N5: force (-201.1, 25.0, 261.8); at (-0.407, -0.512, 1.668)
C6: force (94.9, 66.4, -230.2); at (-0.583, -1.397, 0.815)
C7: force (-271.7, -212.4, -102.5); at (0.329, -1.542, -0.426)
C8: force (372.1, -587.9, -99.6); at (-0.457, -1.916, -1.697)
O9: force (247.0, 56.1, 79.5); at (1.507, -1.575, -0.475)
H10: force (137.5, -44.7, -39.2); at (-1.766, 1.990, -0.433)
H11: force (-7.6, -36.3, 243.2); at (-0.744, 1.873, -2.068)
H12: force (-119.7, 44.0, 47.8); at (1.275, 1.469, -0.810)
H13: force (273.5, -129.3, -8.0); at (-0.574, 2.114, 1.640)
H14: force (4.2, 17.3, 72.1); at (1.327, 2.258, 1.431)
H15: force (-11.4, 51.2, -35.3); at (1.583, -0.177, 1.356)
H16: force (-109.2, -31.8, 14.8); at (1.109, 0.426, 2.831)
H17: force (-9.7, -55.8, 16.8); at (-1.580, -1.797, 0.702)
H18: force (85.8, 325.7, -19.5); at (-0.962, -3.054, -1.551)
H19: force (-287.6, 238.7, -110.2); at (-1.071, -1.181, -1.973)
H20: force (-202.9, 92.1, 281.8); at (0.345, -2.153, -2.658)

C=C[C@H]1N[C@@H]1S(C)(=O)=O:

Energy above the relaxed shape: 216.9 kJ/mol

C1: force (273.2, 462.8, 17.3); at (-0.314, 2.279, 2.532)
C2: force (-198.1, -487.8, -139.3); at (-0.485, 1.092, 2.088)
C3: force (76.6, 280.0, 25.7); at (0.252, 0.383, 0.955)
N4: force (-302.6, -100.0, 185.5); at (0.400, -1.013, 0.899)
C5: force (-608.7, -79.6, 362.3); at (-0.312, -0.377, -0.173)
S6: force (499.6, 856.5, 98.8); at (0.286, -0.406, -1.693)
C7: force (-258.9, -906.6, -327.2); at (-0.130, -1.727, -2.352)
O8: force (-125.3, -13.7, -29.0); at (1.744, -0.414, -1.523)
O9: force (10.4, -64.9, 1.8); at (-0.310, 0.696, -2.411)
H10: force (-15.3, -39.7, -25.6); at (-0.833, 2.735, 3.371)
H11: force (-158.8, -145.1, 72.1); at (0.520, 2.982, 2.094)
H12: force (104.9, 71.2, -43.8); at (-1.311, 0.450, 2.530)
H13: force (64.4, 50.8, 29.0); at (1.093, 0.922, 0.569)
H14: force (357.4, -92.6, -101.9); at (1.247, -1.240, 0.552)
H15: force (261.4, 19.1, -64.8); at (-1.501, -0.524, -0.068)
H16: force (113.0, 41.9, -31.5); at (-1.249, -1.869, -2.383)
H17: force (-59.1, -48.7, 62.8); at (0.323, -1.630, -3.372)
H18: force (-34.1, 196.5, -92.1); at (0.258, -2.701, -1.825)

C=C[C@H](N/C=C\[SiH3])c1ccco1:

Energy above the relaxed shape: 252.3 kJ/mol

C1: force (-484.0, 702.6, 623.1); at (0.763, -2.989, -0.815)
C2: force (488.7, -87.4, -331.3); at (-0.311, -2.447, 0.000)
C3: force (-74.8, -208.1, 370.3); at (-0.281, -1.103, 0.626)
N4: force (132.8, -98.4, -239.3); at (-1.312, -0.271, 0.075)
C5: force (-172.3, 461.6, 78.4); at (-1.659, 0.822, 0.737)
C6: force (238.0, -555.7, -259.5); at (-2.156, 2.038, 0.198)
Si7: force (-113.2, 17.8, 32.2); at (-2.362, 2.285, -1.638)
C8: force (18.7, 362.3, -93.8); at (1.063, -0.548, 0.713)
C9: force (101.8, -110.9, 40.0); at (1.513, 0.637, 0.134)
C10: force (5.4, 138.6, -65.5); at (2.916, 0.694, 0.510)
C11: force (-726.1, 106.2, -268.1); at (3.205, -0.335, 1.297)
O12: force (150.6, -66.7, -79.1); at (1.971, -1.043, 1.544)
H13: force (241.3, 118.1, -47.3); at (1.615, -2.447, -0.886)
H14: force (-90.9, -665.2, -320.1); at (0.576, -3.825, -1.194)
H15: force (-173.8, -110.1, 14.6); at (-1.187, -2.978, 0.098)
H16: force (15.0, 62.7, -219.6); at (-0.552, -1.334, 1.783)
H17: force (-45.6, -35.6, 83.8); at (-1.110, -0.085, -0.929)
H18: force (-7.9, -15.2, -33.0); at (-1.562, 0.763, 1.828)
H19: force (-136.8, 295.8, 292.5); at (-2.504, 2.698, 0.838)
H20: force (73.6, 19.3, 24.1); at (-3.748, 1.854, -2.130)
H21: force (28.2, -18.5, -6.2); at (-1.395, 1.509, -2.417)
H22: force (6.1, -12.0, 0.8); at (-2.223, 3.721, -1.982)
H23: force (-13.3, -50.7, 5.9); at (1.021, 1.396, -0.464)
H24: force (-21.8, -19.5, -16.6); at (3.625, 1.481, 0.275)
H25: force (560.5, -231.0, 413.7); at (3.842, -0.700, 1.879)

C#CCC(=O)[C@H](C)O:

Energy above the relaxed shape: 783.2 kJ/mol

C1: force (1511.2, -1.5, -3560.4); at (-0.561, -0.788, -2.466)
C2: force (-1495.0, -53.2, 3175.3); at (-1.024, -0.834, -1.570)
C3: force (-127.6, 22.8, 202.8); at (-1.475, -0.653, -0.196)
C4: force (386.4, -36.3, -121.2); at (-0.776, 0.487, 0.588)
O5: force (-262.4, 209.7, 284.9); at (-1.297, 1.073, 1.455)
C6: force (-620.6, -1732.5, -1334.4); at (0.814, 0.957, 0.498)
C7: force (408.8, 502.9, 345.2); at (1.553, -0.498, 0.653)
O8: force (84.5, 1285.4, 1078.4); at (1.242, 1.750, 1.196)
H9: force (-2.2, 79.4, 400.3); at (-0.383, -0.948, -3.671)
H10: force (-115.0, 108.9, -139.2); at (-1.142, -1.531, 0.504)
H11: force (269.5, -120.6, -26.9); at (-2.646, -0.350, -0.085)
H12: force (116.7, 233.4, 106.3); at (0.711, 0.821, -0.690)
H13: force (-31.7, -75.3, -53.1); at (1.494, -0.713, 1.734)
H14: force (-120.6, -291.5, -234.9); at (1.292, -1.153, -0.047)
H15: force (-290.8, -50.8, -2.5); at (2.764, -0.268, 0.540)
H16: force (288.8, -81.0, -120.5); at (0.286, 2.104, 1.737)

C=C(C)c1cccnc1-c1ccc(N)cc1:

Energy above the relaxed shape: 1022.6 kJ/mol

C1: force (-610.0, 815.4, 36.6); at (-1.559, 2.146, 1.604)
C2: force (464.1, -474.0, 4.0); at (-0.960, 1.058, 1.593)
C3: force (-111.6, -401.9, -260.9); at (0.422, 1.119, 2.218)
C4: force (-468.4, 42.7, 308.2); at (-1.456, -0.264, 1.013)
C5: force (649.8, 1217.7, 169.4); at (-2.710, -0.827, 1.651)
C6: force (-1225.6, -312.6, 729.3); at (-3.111, -1.962, 1.379)
C7: force (1034.8, -991.3, -1494.6); at (-2.499, -2.660, 0.660)
N8: force (-706.7, -1586.0, -90.6); at (-1.337, -2.148, -0.214)
C9: force (858.1, 1663.2, 325.2); at (-0.982, -1.102, -0.029)
C10: force (-261.4, -308.8, 142.3); at (0.360, -0.531, -0.686)
C11: force (-264.0, 856.3, -205.8); at (0.439, 0.687, -1.191)
C12: force (403.1, -652.7, 183.7); at (1.368, 1.249, -2.037)
C13: force (-226.0, -60.3, -129.6); at (2.575, 0.404, -2.186)
N14: force (167.5, -883.8, 246.1); at (3.659, 0.863, -2.934)
C15: force (-216.0, 61.6, 341.4); at (2.479, -0.969, -1.856)
C16: force (212.3, -265.5, -265.4); at (1.398, -1.383, -0.869)
H17: force (14.1, -358.3, -139.0); at (-1.350, 3.277, 2.133)
H18: force (86.2, 17.0, 21.9); at (-2.593, 2.170, 1.169)
H19: force (32.5, -182.9, -49.4); at (1.163, 1.069, 1.429)
H20: force (78.9, -40.1, 56.5); at (0.474, 0.378, 2.979)
H21: force (32.3, 483.4, 243.7); at (0.772, 2.012, 2.412)
H22: force (11.7, 44.1, 14.5); at (-3.200, -0.245, 2.410)
H23: force (133.2, 122.5, -58.2); at (-4.040, -2.466, 1.866)
H24: force (-116.3, 43.1, 231.4); at (-2.582, -3.577, -0.005)
H25: force (53.8, -343.2, 73.3); at (-0.289, 1.701, -1.112)
H26: force (-47.0, 427.6, -74.5); at (1.695, 2.165, -2.232)
H27: force (-52.4, 364.0, 100.5); at (4.023, -0.078, -3.439)
H28: force (-63.0, 464.4, -344.5); at (3.575, 1.630, -3.414)
H29: force (62.3, -41.1, -20.3); at (3.271, -1.652, -2.041)
H30: force (73.9, 279.4, -95.1); at (1.232, -2.529, -0.513)

C=C(/C=C/NC(C)=O)C(F)F:

Energy above the relaxed shape: 102.9 kJ/mol

C1: force (-584.8, -64.7, -342.3); at (-2.755, 0.128, -2.051)
C2: force (598.4, 105.4, 277.3); at (-1.612, 0.435, -1.636)
C3: force (19.7, -49.7, 31.7); at (-1.017, -0.243, -0.454)
C4: force (17.6, 426.7, -362.2); at (0.191, -0.069, 0.113)
N5: force (-182.5, -289.9, 160.2); at (0.680, -0.550, 1.241)
C6: force (131.6, -306.8, 377.0); at (1.882, -0.259, 1.723)
C7: force (28.4, 236.8, -225.1); at (2.280, -1.219, 2.964)
O8: force (121.7, 213.8, -144.1); at (2.675, 0.520, 1.340)
C9: force (-179.1, 69.0, 14.2); at (-0.789, 1.531, -2.300)
F10: force (42.2, 0.9, -14.0); at (0.381, 1.061, -2.734)
F11: force (10.7, -63.3, -41.4); at (-0.543, 2.558, -1.404)
H12: force (36.9, 35.2, 9.7); at (-3.381, -0.681, -1.666)
H13: force (50.6, -68.1, 104.5); at (-3.203, 0.679, -2.932)
H14: force (-48.8, -15.8, -11.7); at (-1.630, -0.980, 0.041)
H15: force (-100.9, -151.3, 50.5); at (0.876, 0.767, -0.293)
H16: force (44.8, 102.9, -50.6); at (0.205, -1.353, 1.695)
H17: force (-125.4, -67.3, 100.2); at (1.437, -1.685, 3.358)
H18: force (54.4, -42.2, -7.1); at (2.927, -1.953, 2.532)
H19: force (-1.8, -28.7, 26.4); at (2.814, -0.564, 3.641)
H20: force (66.1, -42.9, 46.8); at (-1.373, 1.994, -3.136)